**Computed effects of one substituent (gas phase, 298.15 K, machine-learned potential, ±0.02 eV)**

Bond dissociation enthalpy:

substituent: molecule; product; bond dissociation enthalpy (eV)
ethynyl: C#CCNC(=O)C(N)C(=O)O; C#C[CH2] + [NH]C(=O)C(N)C(=O)O; 3.704
phenyl: NC(C(=O)O)C(=O)NCc1ccccc1; [NH]C(=O)C(N)C(=O)O + [CH2]c1ccccc1; 3.790
acetyl: CC(=O)CNC(=O)C(N)C(=O)O; [CH2]C(C)=O + [NH]C(=O)C(N)C(=O)O; 4.088
amino: NCNC(=O)C(N)C(=O)O; [CH2]N + [NH]C(=O)C(N)C(=O)O; 4.156
nitro: NC(C(=O)O)C(=O)NC[N+](=O)[O-]; [NH]C(=O)C(N)C(=O)O + [CH2][N+](=O)[O-]; 4.294
methoxy: COCNC(=O)C(N)C(=O)O; [CH2]OC + [NH]C(=O)C(N)C(=O)O; 4.308
ethyl: CCCNC(=O)C(N)C(=O)O; [CH2]CC + [NH]C(=O)C(N)C(=O)O; 4.348
tert-butyl: CC(C)(C)CNC(=O)C(N)C(=O)O; [CH2]C(C)(C)C + [NH]C(=O)C(N)C(=O)O; 4.415

Deprotonation enthalpy:

substituent: molecule; product; deprotonation enthalpy (eV)
hydroxymethyl: CNCCO; C[N-]CCO; 16.540
acetyl: CNCC(C)=O; C[N-]CC(C)=O; 16.571
methoxy: CNCOC; C[N-]COC; 16.637
methoxycarbonyl: CNCC(=O)OC; C[N-]CC(=O)OC; 16.728
aminomethyl: CNCCN; C[N-]CCN; 16.771
dimethylamino: CNCN(C)C; C[N-]CN(C)C; 16.808
tert-butyl: CNCC(C)(C)C; C[N-]CC(C)(C)C; 16.845
ethyl: CCCNC; CCC[N-]C; 16.966